## Geometry and vibrations (calculated, isolated molecules, Å, at the energy minimum)

### C=C(OCC[N+](=O)[O-])N1CC[C@@H]2[C@@H](CN)[C@@H]21, C10H17N3O3

Frequencies (harmonic, cm-1): 19, 29, 33, 54, 83, 106, 122, 144, 157, 189, 234, 263, 287, 298, 340, 366, 392, 409, 478, 507, 575, 621, 662, 666, 678, 689, 715, 741, 805, 838, 865, 867, 882, 898, 905, 942, 970, 987, 1000, 1028, 1032, 1051, 1078, 1087, 1113, 1123, 1130, 1136, 1155, 1174, 1218, 1228, 1238, 1248, 1266, 1287, 1306, 1319, 1341, 1360, 1377, 1385, 1396, 1400, 1413, 1438, 1450, 1469, 1473, 1496, 1500, 1514, 1533, 1621, 1665, 1685, 3013, 3033, 3037, 3059, 3079, 3099, 3105, 3106, 3126, 3139, 3169, 3180, 3183, 3199, 3291, 3493, 3578
Zero-point energy: 175.0 kcal/mol
Entropy at 298.15 K (vibrations below 60 cm^-1 counted as 60): 536.8 J/(mol K)
Rotational constants (GHz): 1.040, 0.252, 0.236

33
C=C(OCC[N+](=O)[O-])N1CC[C@@H]2[C@@H](CN)[C@@H]21
C 1.0194 -0.2680 -1.9471
C 0.9516 -0.6699 -0.6684
O 0.9576 -1.9711 -0.2605
C 0.7831 -2.9524 -1.2583
C 0.5380 -4.2462 -0.5301
N -0.7084 -4.1346 0.2934
O -1.7085 -3.7152 -0.2669
O -0.6430 -4.4811 1.4604
N 0.9009 0.1495 0.4440
C -0.0822 -0.2082 1.4849
C -0.2106 1.0612 2.3294
C 0.1191 2.1857 1.3726
C -0.5218 2.1881 0.0050
C -0.6181 3.5020 -0.7261
N -1.7255 4.3670 -0.3286
C 0.8369 1.5678 0.2152
H 1.1679 -0.9653 -2.7532
H 0.9565 0.7807 -2.1807
H -0.0657 -2.7021 -1.8946
H 1.6808 -3.0512 -1.8736
H 0.3670 -5.0615 -1.2289
H 1.3351 -4.4896 0.1630
H -1.0415 -0.4713 1.0284
H 0.2607 -1.0659 2.0559
H 0.5245 1.0536 3.1341
H -1.2013 1.1418 2.7748
H 0.4550 3.1332 1.7713
H -1.3445 1.5007 -0.1587
H -0.7038 3.3224 -1.7987
H 0.3107 4.0583 -0.5777
H -2.6070 3.9075 -0.5180
H -1.6963 4.5211 0.6717
H 1.7135 2.0131 -0.2338

### C=C(OCc1cccc(S)c1)c1n[nH]cc1F, C12H11FN2OS

Frequencies (harmonic, cm-1): 12, 19, 44, 56, 98, 125, 136, 180, 208, 223, 240, 252, 326, 338, 351, 411, 435, 465, 502, 529, 537, 583, 604, 655, 673, 697, 699, 716, 746, 753, 785, 787, 831, 899, 902, 909, 942, 943, 986, 988, 1014, 1053, 1072, 1092, 1113, 1136, 1146, 1188, 1217, 1240, 1270, 1301, 1334, 1343, 1348, 1391, 1405, 1432, 1468, 1503, 1512, 1518, 1550, 1624, 1627, 1648, 1698, 2716, 3004, 3044, 3173, 3184, 3191, 3203, 3211, 3288, 3288, 3689
Zero-point energy: 131.3 kcal/mol
Entropy at 298.15 K (vibrations below 60 cm^-1 counted as 60): 529.2 J/(mol K)
Rotational constants (GHz): 0.773, 0.225, 0.175

28
C=C(OCc1cccc(S)c1)c1n[nH]cc1F
C 2.8010 1.0106 -1.0949
C 1.6183 1.2353 -0.5130
O 0.6921 0.3005 -0.1800
C 1.0023 -1.0380 -0.5040
C -0.1509 -1.9193 -0.1124
C 0.0106 -3.3029 -0.1634
C -1.0482 -4.1368 0.1688
C -2.2712 -3.6024 0.5566
C -2.4316 -2.2199 0.6109
S -4.0016 -1.5910 1.1111
C -1.3707 -1.3784 0.2754
C 1.1435 2.5723 -0.1403
N 1.9537 3.6325 -0.1828
N 1.2023 4.6665 0.2047
C -0.0725 4.3313 0.5077
C -0.1356 2.9779 0.2912
F -1.2212 2.2260 0.4567
H 3.4343 1.8569 -1.3043
H 3.1468 0.0232 -1.3495
H 1.9105 -1.3463 0.0227
H 1.1929 -1.1188 -1.5791
H 0.9617 -3.7260 -0.4603
H -0.9231 -5.2097 0.1306
H -3.0935 -4.2548 0.8173
H -3.6789 -0.2976 1.0166
H -1.4845 -0.3052 0.3185
H 1.6221 5.5750 0.2568
H -0.8088 5.0392 0.8387